Calculated positions (nm) and forces (kJ/mol/nm, ±9), distorted molecules. Atoms in the order of the SMILES, hydrogens last

## CS(=O)(=O)[C@@H]1CC[C@H](Br)C1

Energy above the relaxed shape: 421.6 kJ/mol

atom x y z Fx Fy Fz
C1 0.0970 0.0452 -0.2099 -419 -1208 2527
S2 -0.0803 0.0564 -0.1852 3358 513 6396
O3 -0.1380 -0.0527 -0.2473 -2141 -2284 -3248
O4 -0.1216 0.1940 -0.1877 -130 -549 -675
C5 -0.0859 -0.0053 -0.0022 -3246 7141 -2223
C6 -0.0164 0.1144 0.0912 -2743 -13153 1423
C7 0.0015 0.0176 0.2132 10635 1895 -3841
C8 0.0463 -0.1190 0.1534 552 1872 -573
Br9 0.2359 -0.0984 0.0994 -4 -5 -279
C10 -0.0423 -0.1389 0.0333 2325 -379 -1547
H11 0.1373 -0.0573 -0.2043 -580 438 352
H12 0.1004 0.0721 -0.3044 679 1305 -4697
H13 0.1560 0.1154 -0.1537 -145 165 477
H14 -0.2055 0.0129 0.0015 2418 -653 407
H15 0.0598 0.1422 0.0477 7621 2482 -3648
H16 -0.0689 0.1833 0.1191 -6099 7241 2261
H17 0.0854 0.0537 0.2826 -1505 -483 -527
H18 -0.0775 -0.0036 0.2543 -8197 -1309 4504
H19 0.0600 -0.2000 0.2173 -419 -1128 1228
H20 -0.1355 -0.1806 0.0476 -1336 -2129 953
H21 0.0120 -0.1898 -0.0506 -625 227 730

## C#C[C@H]1[C@H]2CCC[C@@H]12

Energy above the relaxed shape: 146.9 kJ/mol

atom x y z Fx Fy Fz
C1 -0.2772 -0.0269 0.0649 5285 1767 -4989
C2 -0.1880 0.0028 -0.0213 -5361 -1114 4471
C3 -0.0950 0.0524 -0.1111 2435 85 -1157
C4 0.0349 0.1130 -0.0631 1087 -1826 1896
C5 0.0658 0.0866 0.0869 234 3095 1354
C6 0.1226 -0.0523 0.1104 483 2424 -7645
C7 0.0677 -0.1289 -0.0172 -2470 898 2251
C8 0.0411 -0.0254 -0.1199 248 239 -3756
H9 -0.3516 -0.0578 0.1264 -1541 -715 1380
H10 -0.1231 0.0945 -0.2059 -594 -158 -133
H11 0.0844 0.1948 -0.1093 -185 567 -444
H12 -0.0293 0.1060 0.1428 818 -341 -168
H13 0.1419 0.1652 0.1268 -1305 -1051 -717
H14 0.0971 -0.0903 0.1933 -1813 -2805 5937
H15 0.2290 -0.0473 0.0991 630 -77 135
H16 -0.0302 -0.1813 0.0036 970 370 151
H17 0.1333 -0.2003 -0.0469 1907 -1978 -1070
H18 0.0785 -0.0469 -0.2312 -827 622 2504